## Bond dissociation enthalpy by substituent, calculated (gas phase, 298.15 K, from a machine-learned potential, ±2 kJ/mol)

substituent	molecule	product	bond dissociation enthalpy (kJ/mol)
acetyl	CC(=O)c1ccc(C(C)=O)[nH]1	CC(=O)c1[c]cc(C(C)=O)[nH]1 + [H]	499
dihydroxyboryl	CC(=O)c1ccc(B(O)O)[nH]1	CC(=O)c1[c]cc(B(O)O)[nH]1 + [H]	499
methylthio	CSc1ccc(C(C)=O)[nH]1	CSc1c[c]c(C(C)=O)[nH]1 + [H]	497
acetamido	CC(=O)Nc1ccc(C(C)=O)[nH]1	CC(=O)Nc1c[c]c(C(C)=O)[nH]1 + [H]	499
methylsulfonyl	CC(=O)c1ccc(S(C)(=O)=O)[nH]1	CC(=O)c1[c]cc(S(C)(=O)=O)[nH]1 + [H]	500
cyano	CC(=O)c1ccc(C#N)[nH]1	CC(=O)c1[c]cc(C#N)[nH]1 + [H]	502
H	CC(=O)c1ccc[nH]1	CC(=O)c1[c]cc[nH]1 + [H]	499
acetoxy	CC(=O)Oc1ccc(C(C)=O)[nH]1	CC(=O)Oc1c[c]c(C(C)=O)[nH]1 + [H]	499
methyl	CC(=O)c1ccc(C)[nH]1	CC(=O)c1[c]cc(C)[nH]1 + [H]	498

substituent	molecule	product	bond dissociation enthalpy (kJ/mol)
cyanomethyl	C=C(C)CC(N)CC#N	C=C(C)C[C](N)CC#N + [H]	381
carboxy	C=C(C)CC(N)C(=O)O	C=C(C)C[C](N)C(=O)O + [H]	328
acetoxy	C=C(C)CC(N)OC(C)=O	C=C(C)C[C](N)OC(C)=O + [H]	396
H	C=C(C)CCN	C=C(C)C[CH]N + [H]	381
2-thienyl	C=C(C)CC(N)c1cccs1	C=C(C)C[C](N)c1cccs1 + [H]	324
cyano	C=C(C)CC(N)C#N	C=C(C)C[C](N)C#N + [H]	341

substituent	molecule	product	bond dissociation enthalpy (kJ/mol)
methylsulfonyl	CS(=O)(=O)CNC(=O)OCC(N)=O	CS(=O)(=O)C[N]C(=O)OCC(N)=O + [H]	447
tert-butyl	CC(C)(C)CNC(=O)OCC(N)=O	CC(C)(C)C[N]C(=O)OCC(N)=O + [H]	452
benzyl	NC(=O)COC(=O)NCCc1ccccc1	NC(=O)COC(=O)[N]CCc1ccccc1 + [H]	457
amino	NCNC(=O)OCC(N)=O	NC[N]C(=O)OCC(N)=O + [H]	450
phenyl	NC(=O)COC(=O)NCc1ccccc1	NC(=O)COC(=O)[N]Cc1ccccc1 + [H]	447
carboxy	NC(=O)COC(=O)NCC(=O)O	NC(=O)COC(=O)[N]CC(=O)O + [H]	455
bromo	NC(=O)COC(=O)NCBr	NC(=O)COC(=O)[N]CBr + [H]	459
vinyl	C=CCNC(=O)OCC(N)=O	C=CC[N]C(=O)OCC(N)=O + [H]	456
formyl	NC(=O)COC(=O)NCC=O	NC(=O)COC(=O)[N]CC=O + [H]	454
H	CNC(=O)OCC(N)=O	C[N]C(=O)OCC(N)=O + [H]	451
methyl	CCNC(=O)OCC(N)=O	CC[N]C(=O)OCC(N)=O + [H]	453
methylthio	CSCNC(=O)OCC(N)=O	CSC[N]C(=O)OCC(N)=O + [H]	458
hydroxy	NC(=O)COC(=O)NCO	NC(=O)COC(=O)[N]CO + [H]	457
trifluoromethyl	NC(=O)COC(=O)NCC(F)(F)F	NC(=O)COC(=O)[N]CC(F)(F)F + [H]	460
carbamoyl	NC(=O)CNC(=O)OCC(N)=O	NC(=O)C[N]C(=O)OCC(N)=O + [H]	453
aminomethyl	NCCNC(=O)OCC(N)=O	NCC[N]C(=O)OCC(N)=O + [H]	453
cyclopropyl	NC(=O)COC(=O)NCC1CC1	NC(=O)COC(=O)[N]CC1CC1 + [H]	452
fluoro	NC(=O)COC(=O)NCF	NC(=O)COC(=O)[N]CF + [H]	464
acetoxy	CC(=O)OCNC(=O)OCC(N)=O	CC(=O)OC[N]C(=O)OCC(N)=O + [H]	464
methoxy	COCNC(=O)OCC(N)=O	COC[N]C(=O)OCC(N)=O + [H]	458
hydroxymethyl	NC(=O)COC(=O)NCCO	NC(=O)COC(=O)[N]CCO + [H]	445
mercapto	NC(=O)COC(=O)NCS	NC(=O)COC(=O)[N]CS + [H]	455
cyano	N#CCNC(=O)OCC(N)=O	N#CC[N]C(=O)OCC(N)=O + [H]	460
isopropyl	CC(C)CNC(=O)OCC(N)=O	CC(C)C[N]C(=O)OCC(N)=O + [H]	451
acetyl	CC(=O)CNC(=O)OCC(N)=O	CC(=O)C[N]C(=O)OCC(N)=O + [H]	453
methoxycarbonyl	COC(=O)CNC(=O)OCC(N)=O	COC(=O)C[N]C(=O)OCC(N)=O + [H]	454
ethyl	CCCNC(=O)OCC(N)=O	CCC[N]C(=O)OCC(N)=O + [H]	451
chloro	NC(=O)COC(=O)NCCl	NC(=O)COC(=O)[N]CCl + [H]	466
ethynyl	C#CCNC(=O)OCC(N)=O	C#CC[N]C(=O)OCC(N)=O + [H]	456
nitro	NC(=O)COC(=O)NC[N+](=O)[O-]	NC(=O)COC(=O)[N]C[N+](=O)[O-] + [H]	468
acetamido	CC(=O)NCNC(=O)OCC(N)=O	CC(=O)NC[N]C(=O)OCC(N)=O + [H]	453
dimethylamino	CN(C)CNC(=O)OCC(N)=O	CN(C)C[N]C(=O)OCC(N)=O + [H]	454